# Geometry and vibrations, calculated (isolated molecules, Å, at the energy minimum)

## CC#C/C(O)=C\C(=O)C[S@@](C)=O, C8H10O3S

Vibrational wavenumbers, cm⁻¹: 35, 68, 84, 99, 111, 133, 164, 176, 224, 235, 280, 290, 324, 347, 358, 398, 410, 457, 528, 589, 627, 647, 697, 709, 793, 867, 891, 902, 961, 998, 1057, 1060, 1076, 1099, 1121, 1204, 1216, 1274, 1316, 1337, 1412, 1421, 1454, 1460, 1475, 1482, 1493, 1675, 1694, 2292, 3041, 3044, 3089, 3128, 3130, 3150, 3160, 3169, 3200, 3834
Zero-point energy: 436.4 kJ/mol
Entropy at 298.15 K (vibrations below 60 cm^-1 counted as 60): 488.9 J/(mol K)
Rotational constants (GHz): 0.914, 0.747, 0.443

22
CC#C/C(O)=C\C(=O)C[S@@](C)=O
C -0.429 0.974 1.468
H 1.010 -1.591 -3.093
C -1.434 -1.294 1.302
H -1.067 0.692 3.667
H -1.892 -2.093 1.869
C 0.911 3.083 0.547
H -1.034 0.458 -0.820
C -0.711 -0.548 -1.074
C -1.219 -1.596 -0.110
O -1.437 -2.724 -0.527
O -1.391 -0.137 3.307
S 1.109 -0.461 -1.014
C 1.390 -1.853 -2.107
H 1.355 2.782 -0.402
C -1.096 -0.176 1.981
H 0.873 -2.724 -1.707
H -1.010 -0.809 -2.086
H 0.249 3.932 0.382
O 1.492 0.765 -1.760
H 2.463 -2.024 -2.146
C 0.170 1.955 1.091
H 1.700 3.387 1.231

## ClC[C@@H]1CC[C@@H]1CCl, C6H10Cl2

Vibrational wavenumbers, cm⁻¹: 66, 117, 119, 166, 202, 254, 353, 395, 488, 640, 754, 772, 775, 842, 882, 921, 929, 958, 994, 1046, 1094, 1112, 1156, 1181, 1214, 1228, 1259, 1270, 1273, 1287, 1306, 1313, 1386, 1397, 1489, 1491, 1500, 1511, 3061, 3074, 3076, 3078, 3085, 3102, 3124, 3139, 3142, 3146
Zero-point energy: 395.8 kJ/mol
Entropy at 298.15 K (vibrations below 60 cm^-1 counted as 60): 390.2 J/(mol K)
Rotational constants (GHz): 1.901, 0.851, 0.634

18
ClC[C@@H]1CC[C@@H]1CCl
H -1.064 -0.448 1.971
H 0.301 -2.121 -1.117
Cl -0.194 2.378 1.960
H -0.507 2.719 -0.341
H -1.597 -0.968 0.360
H 0.760 0.519 -2.382
C 0.532 -0.588 0.516
H 1.309 -0.720 1.265
Cl -0.715 -2.737 1.605
H 1.472 1.255 -0.129
H 1.869 -1.296 -1.072
C 0.477 0.812 -0.158
H -1.547 1.436 0.291
H -0.816 0.024 -1.747
C -0.535 1.833 0.288
C 0.246 0.111 -1.517
C 0.803 -1.185 -0.885
C -0.794 -1.025 1.091